# Isomers of C2H8BNO4, computed (isolated molecules, 298.15 K, ±0.4 kcal/mol)

isomer: relative enthalpy (kcal/mol)
- NC(O)(O)CB(O)O: 0.0
- N[C@@](O)(CO)B(O)O: 16.1